Calculated positions (Å) and forces (meV/Å, ±9), distorted molecules. Atoms in the order of the SMILES, hydrogens last

O=[N+]([O-])C/C=C/[C@H]1CO1:

Energy above the relaxed shape: 326 meV

atom	x (Å)	y (Å)	z (Å)	Fx (meV/Å)	Fy (meV/Å)	Fz (meV/Å)
O1	-2.356	0.557	-2.410	189	-33	278
N2	-2.375	0.937	-1.258	-2391	688	1746
O3	-3.395	0.894	-0.488	2261	-76	-1650
C4	-1.119	1.578	-0.649	-1802	-206	-600
C5	-0.587	0.615	0.305	408	-658	1521
C6	0.598	0.039	0.133	759	-368	98
C7	1.237	-0.906	1.108	-2481	1246	-347
C8	2.129	-1.910	0.617	914	-2969	140
O9	2.617	-0.763	1.255	1046	672	589
H10	-1.457	2.507	-0.194	-50	-100	-32
H11	-0.537	1.754	-1.523	862	139	-311
H12	-1.167	0.378	1.222	269	344	-806
H13	1.191	0.267	-0.754	-68	-41	165
H14	0.624	-1.053	2.008	536	-153	-181
H15	2.264	-2.883	1.193	-248	1385	-734
H16	2.371	-1.997	-0.440	-201	131	125

Bond to hydrogen, length, relaxed length, force on H away from its neighbour:
C4–H10 1.088 1.088 -83
C4–H11 1.065 1.083 749
C5–H12 1.111 1.082 -879
C6–H13 1.091 1.085 -180
C7–H14 1.099 1.084 -427
C8–H15 1.139 1.082 -1584
C8–H16 1.088 1.083 -177

COCNC(=O)[C@H](N)c1ccc(OC)cc1:

Energy above the relaxed shape: 1777 meV

atom	x (Å)	y (Å)	z (Å)	Fx (meV/Å)	Fy (meV/Å)	Fz (meV/Å)
C1	-2.342	-3.966	3.150	-758	524	1944
O2	-2.256	-3.257	1.983	514	160	-825
C3	-1.020	-2.557	1.905	-1271	1030	-139
N4	-1.031	-1.872	0.653	-175	2644	1941
C5	-1.457	-0.489	0.580	961	-5095	-1413
O6	-1.794	0.165	1.501	-337	1295	1961
C7	-1.467	-0.036	-0.817	960	1482	-2080
N8	-1.650	-1.155	-1.870	2536	1859	3175
C9	-0.125	0.768	-1.061	-306	-989	469
C10	0.001	2.075	-0.565	-1896	-4262	-1362
C11	1.191	2.659	-0.696	-135	5547	1850
C12	2.267	2.163	-1.265	1756	-3645	-2514
O13	3.478	2.711	-1.471	30	1198	536
C14	3.607	4.090	-1.024	1465	-1981	713
C15	2.129	0.844	-1.812	2151	1358	749
C16	1.033	0.119	-1.631	-3545	4226	2096
H17	-2.377	-3.333	4.078	-130	-71	-755
H18	-1.531	-4.619	3.325	1216	-937	-122
H19	-3.232	-4.555	3.122	-630	-307	-19
H20	-0.168	-3.221	1.951	139	-375	179
H21	-1.038	-1.837	2.753	502	-182	-636
H22	-0.926	-2.408	-0.170	69	-122	-873
H23	-2.238	0.762	-0.801	4	-614	-519
H24	-1.568	-0.652	-2.697	143	718	-2056
H25	-2.562	-1.444	-1.788	-2549	-947	117
H26	-0.857	2.524	-0.164	-738	821	627
H27	1.164	3.706	-0.373	530	-259	70
H28	3.500	4.123	0.086	-224	272	-918
H29	2.927	4.673	-1.585	-686	911	-181
H30	4.649	4.307	-1.282	-396	300	92
H31	2.980	0.370	-2.220	921	-157	-550
H32	0.861	-0.804	-1.919	-119	-4402	-1555

Bond to hydrogen, length, relaxed length, force on H away from its neighbour:
C1–H17 1.124 1.094 -659
C1–H18 1.056 1.094 1493
C1–H19 1.068 1.085 695
C3–H20 1.081 1.095 347
C3–H21 1.113 1.091 -611
N4–H22 0.988 1.007 801
C7–H23 1.110 1.093 -452
N8–H24 0.971 1.012 2134
N8–H25 0.960 1.012 2716
C10–H26 1.048 1.082 1196
C11–H27 1.096 1.078 -240
C14–H28 1.116 1.091 -884
C14–H29 1.057 1.092 1040
C14–H30 1.095 1.085 -339
C15–H31 1.056 1.081 1025
C16–H32 0.982 1.081 4614

F/C=C/C=C\C=C\[C@H]1CO1:

Energy above the relaxed shape: 274 meV

atom	x (Å)	y (Å)	z (Å)	Fx (meV/Å)	Fy (meV/Å)	Fz (meV/Å)
F1	3.951	2.156	2.187	35	-647	138
C2	3.507	0.886	2.046	-2643	1593	-1749
C3	2.327	0.660	1.389	1173	1564	650
C4	1.868	-0.685	1.210	2	324	-130
C5	0.746	-1.027	0.586	-1705	144	-950
C6	-0.233	-0.115	-0.014	103	251	-32
C7	-1.357	-0.554	-0.627	186	197	552
C8	-2.345	0.356	-1.197	-238	937	-1098
C9	-3.183	-0.069	-2.352	927	-368	-920
O10	-3.730	-0.015	-1.085	-429	208	1161
H11	4.126	0.142	2.427	1077	-934	682
H12	1.739	1.549	1.008	866	-1258	546
H13	2.466	-1.488	1.563	619	-404	444
H14	0.460	-2.065	0.487	225	-162	104
H15	-0.038	0.980	0.025	-261	-942	-44
H16	-1.640	-1.606	-0.682	330	120	101
H17	-2.150	1.448	-1.137	-179	-864	201
H18	-3.514	0.663	-3.090	-17	-51	283
H19	-3.025	-1.078	-2.745	-71	294	62

Bond to hydrogen, length, relaxed length, force on H away from its neighbour:
C2–H11 1.040 1.080 1559
C3–H12 1.132 1.081 -1622
C4–H13 1.062 1.085 802
C5–H14 1.081 1.083 86
C6–H15 1.113 1.085 -974
C7–H16 1.091 1.085 -206
C8–H17 1.111 1.084 -870
C9–H18 1.091 1.083 -221
C9–H19 1.094 1.082 -304

CC(C)[C@H](C=O)CCF:

Energy above the relaxed shape: 366 meV

atom	x (Å)	y (Å)	z (Å)	Fx (meV/Å)	Fy (meV/Å)	Fz (meV/Å)
C1	-1.832	-0.960	0.210	-21	56	-17
C2	-0.731	-0.285	1.021	-63	-92	-62
C3	0.101	-1.314	1.775	-4273	-2696	-3322
C4	0.153	0.629	0.144	0	-3	8
C5	-0.665	1.835	-0.242	-12	27	-30
O6	-0.929	2.165	-1.374	12	-15	41
C7	0.761	-0.054	-1.072	23	-1	-19
C8	1.896	0.740	-1.674	-30	9	19
F9	2.928	0.857	-0.743	1	-5	-4
H10	-2.509	-1.503	0.868	4	-6	7
H11	-2.420	-0.239	-0.358	-9	-8	-3
H12	-1.411	-1.676	-0.495	5	-9	-1
H13	-1.207	0.363	1.765	-4	2	7
H14	-0.532	-1.899	2.441	-75	-52	-67
H15	0.588	-2.009	1.092	-86	-39	-48
H16	0.780	-0.892	2.305	4511	2837	3503
H17	0.956	1.003	0.788	11	6	2
H18	-1.053	2.422	0.613	-2	-3	-3
H19	1.137	-1.041	-0.802	-5	0	2
H20	0.000	-0.185	-1.843	0	1	-4
H21	2.307	0.240	-2.550	7	-4	-6
H22	1.584	1.747	-1.944	8	-6	0

Bond to hydrogen, length, relaxed length, force on H away from its neighbour:
C1–H10 1.089 1.089 5
C1–H11 1.090 1.090 1
C1–H12 1.089 1.089 8
C2–H13 1.095 1.095 8
C3–H14 1.089 1.089 31
C3–H15 1.089 1.089 17
C3–H16 0.959 1.090 6377
C4–H17 1.095 1.095 11
C5–H18 1.107 1.107 -3
C7–H19 1.090 1.090 -1
C7–H20 1.091 1.091 3
C8–H21 1.089 1.089 9
C8–H22 1.088 1.088 -8